Reaction enthalpies from bond strengths (computed, isolated molecules, 298.15 K, bond dissociation enthalpies in kJ/mol, ±1.8 kJ/mol)

Cc1nnco1 + ammonia, N -> Nc1nnco1 + methane, C; broken C-C in Cc1nnco1 488.0, N-H in ammonia, N 448.6; formed C-N in Nc1nnco1 489.8, C-H in methane, C 438.0; ΔH 936.6 - 927.8 = 8.8 kJ/mol